Conformers of O=C(O[C@H]1CCNC1)c1ccccc1, computed (gas phase, atoms numbered as in the SMILES, hydrogens last, machine-learned potential, ±0.4 kJ/mol)

| conformer | shape | ΔE (kJ/mol) |
| --- | --- | --- |
| 1 | O1-C2-O3-C4 0°; C2-O3-C4-C5 167°; O1-C2-C9-C10 1° | 0.0 |
| 2 | O1-C2-O3-C4 0°; C2-O3-C4-C5 172°; O1-C2-C9-C10 178° | 1.8 |
| 3 | O1-C2-O3-C4 0°; C2-O3-C4-C5 173°; O1-C2-C9-C10 -3° | 2.8 |
| 4 | O1-C2-O3-C4 0°; C2-O3-C4-C5 168°; O1-C2-C9-C10 177° | 3.5 |
| 5 | O1-C2-O3-C4 -1°; C2-O3-C4-C5 -65°; O1-C2-C9-C10 0°; hydrogen bond N7-H···O1 2.25 Å | 6.6 |